Reaction enthalpies from bond strengths (computed, gas phase, 298.15 K, bond dissociation enthalpies in kJ/mol, from a machine-learned potential, ±3 kJ/mol):

C[Si](C)(C)OC=Cc1ccc([N+](=O)[O-])cc1 + Cl → O=[N+]([O-])c1ccc(Cl)cc1 + C=CO[Si](C)(C)C
Broken: C-C in C[Si](C)(C)OC=Cc1ccc([N+](=O)[O-])cc1 501.9, Cl-H in Cl 431.1
Formed: C-Cl in O=[N+]([O-])c1ccc(Cl)cc1 404.5, C-H in C=CO[Si](C)(C)C 470.2
ΔH = 933.0 - 874.7 = 58.3 kJ/mol